Computed geometry and vibrations (isolated molecules, Å, at the energy minimum)

CO/C(Cc1ccc(Cl)cc1)=N\CC(N)=O, C11H13ClN2O2:

29
CO/C(Cc1ccc(Cl)cc1)=N\CC(N)=O C11H13ClN2O2
C 1.150 2.056 -1.302
O 0.437 1.914 -0.075
C -0.584 1.028 0.008
C -0.840 0.079 -1.128
C 0.191 -1.025 -1.211
C 0.670 -1.639 -0.055
C 1.599 -2.670 -0.127
C 2.050 -3.091 -1.371
Cl 3.212 -4.370 -1.467
C 1.587 -2.498 -2.537
C 0.660 -1.466 -2.447
N -1.286 0.964 1.062
C -0.952 1.881 2.139
C -1.876 1.735 3.335
N -2.832 0.791 3.212
O -1.733 2.436 4.320
H 1.606 1.116 -1.607
H 0.498 2.429 -2.091
H 1.924 2.788 -1.102
H -1.826 -0.345 -0.949
H -0.879 0.613 -2.078
H 0.312 -1.310 0.912
H 1.971 -3.144 0.769
H 1.950 -2.838 -3.495
H 0.299 -0.999 -3.354
H -1.005 2.922 1.815
H 0.067 1.724 2.498
H -2.889 0.264 2.360
H -3.479 0.656 3.966

Vibrational wavenumbers, cm⁻¹: 18, 30, 36, 51, 71, 105, 112, 136, 200, 206, 238, 262, 297, 301, 326, 361, 398, 412, 416, 499, 535, 540, 547, 605, 642, 666, 699, 706, 752, 811, 840, 846, 860, 900, 947, 971, 986, 990, 1036, 1077, 1105, 1121, 1124, 1134, 1177, 1180, 1199, 1217, 1223, 1244, 1296, 1305, 1326, 1348, 1364, 1399, 1441, 1454, 1479, 1488, 1514, 1516, 1531, 1596, 1621, 1646, 1733, 1768, 3043, 3045, 3067, 3086, 3118, 3127, 3166, 3175, 3183, 3212, 3213, 3596, 3745
Zero-point energy: 144.0 kcal/mol
Entropy at 298.15 K (vibrations below 60 cm^-1 counted as 60): 542.7 J/(mol K)
Rotational constants (GHz): 0.909, 0.188, 0.171

C=C[C@@]1(CC)O[C@@](C)(O)C[C@H](N)[C@@H]1OC, C11H21NO3:

36
C=C[C@@]1(CC)O[C@@](C)(O)C[C@H](N)[C@@H]1OC C11H21NO3
C 1.984 -1.341 1.619
C 1.836 -0.310 0.786
C 0.557 0.420 0.434
C 0.512 1.743 1.206
C 1.707 2.655 0.963
O 0.583 0.805 -0.944
C 0.447 -0.214 -1.922
C 0.373 0.508 -3.245
O 1.599 -1.031 -1.995
C -0.803 -1.045 -1.648
C -0.836 -1.584 -0.223
N -2.044 -2.326 0.120
C -0.700 -0.413 0.741
O -1.872 0.381 0.609
C -2.568 0.570 1.825
H 1.153 -1.813 2.125
H 2.967 -1.741 1.823
H 2.713 0.110 0.308
H 0.435 1.504 2.269
H -0.405 2.249 0.907
H 2.631 2.226 1.350
H 1.835 2.844 -0.100
H 1.554 3.609 1.464
H 1.292 1.070 -3.393
H -0.472 1.192 -3.248
H 0.264 -0.214 -4.052
H 1.676 -1.543 -1.185
H -0.845 -1.863 -2.368
H -1.677 -0.408 -1.793
H 0.008 -2.258 -0.058
H -2.846 -1.735 -0.062
H -2.135 -3.136 -0.480
H -0.639 -0.794 1.763
H -2.864 -0.388 2.260
H -1.964 1.119 2.551
H -3.456 1.152 1.593

Vibrational wavenumbers, cm⁻¹: 75, 87, 95, 106, 141, 146, 163, 177, 186, 224, 249, 258, 271, 286, 309, 314, 327, 348, 366, 386, 400, 406, 442, 455, 529, 574, 593, 606, 632, 698, 788, 831, 842, 897, 905, 907, 945, 948, 963, 981, 1009, 1030, 1041, 1051, 1080, 1093, 1103, 1110, 1140, 1159, 1177, 1186, 1197, 1210, 1233, 1239, 1250, 1269, 1299, 1318, 1329, 1340, 1374, 1376, 1399, 1414, 1416, 1434, 1450, 1463, 1477, 1481, 1488, 1491, 1498, 1504, 1509, 1518, 1521, 1646, 1679, 3008, 3038, 3047, 3048, 3051, 3056, 3060, 3072, 3101, 3104, 3120, 3133, 3136, 3147, 3149, 3152, 3170, 3235, 3491, 3577, 3808
Zero-point energy: 199.5 kcal/mol
Entropy at 298.15 K (vibrations below 60 cm^-1 counted as 60): 526.2 J/(mol K)
Rotational constants (GHz): 0.645, 0.621, 0.475

N[C@@](O)(Cc1ccc(Cl)cc1)c1cccs1, C12H12ClNOS:

28
N[C@@](O)(Cc1ccc(Cl)cc1)c1cccs1 C12H12ClNOS
N 1.913 -1.801 1.843
C 1.359 -0.789 0.974
O 2.294 0.214 0.584
C 0.942 -1.479 -0.336
C 0.198 -0.584 -1.284
C 0.874 0.290 -2.134
C 0.180 1.146 -2.980
C -1.208 1.126 -2.972
Cl -2.082 2.190 -4.025
C -1.908 0.265 -2.139
C -1.196 -0.584 -1.300
C 0.188 -0.148 1.668
C -0.288 1.123 1.497
C -1.479 1.367 2.235
C -1.885 0.269 2.939
S -0.823 -1.056 2.721
H 2.210 -1.395 2.721
H 2.719 -2.227 1.404
H 2.436 0.792 1.339
H 1.857 -1.849 -0.803
H 0.328 -2.337 -0.068
H 1.955 0.310 -2.125
H 0.704 1.822 -3.639
H -2.987 0.263 -2.148
H -1.736 -1.251 -0.639
H 0.184 1.840 0.842
H -2.006 2.308 2.240
H -2.740 0.176 3.586

Vibrational wavenumbers, cm⁻¹: 24, 41, 46, 81, 104, 165, 185, 233, 256, 296, 312, 326, 348, 373, 385, 416, 421, 459, 477, 520, 564, 577, 638, 643, 672, 698, 718, 739, 766, 825, 840, 845, 854, 868, 871, 894, 923, 957, 971, 981, 1037, 1044, 1070, 1094, 1117, 1119, 1129, 1171, 1198, 1210, 1237, 1264, 1271, 1314, 1341, 1359, 1386, 1414, 1440, 1479, 1487, 1532, 1575, 1622, 1648, 1658, 3046, 3115, 3174, 3194, 3211, 3212, 3213, 3226, 3251, 3499, 3591, 3812
Zero-point energy: 135.9 kcal/mol
Entropy at 298.15 K (vibrations below 60 cm^-1 counted as 60): 508.6 J/(mol K)
Rotational constants (GHz): 0.766, 0.267, 0.225